Computed electron affinities of radicals (gas phase, 298.15 K, ±0.5 kcal/mol)

| radical | anion | electron affinity (kcal/mol) |
| --- | --- | --- |
| [CH2]C(=O)NCC(=S)OC | [CH2-]C(=O)NCC(=S)OC | 41.2 |
| COC(=S)CC[O] | COC(=S)CC[O-] | 53.1 |
| COC(=S)C[O] | COC(=S)C[O-] | 55.8 |
| COC(=S)C[N]C(C)=O | COC(=S)C[N-]C(C)=O | 68.8 |